Proton affinities, calculated (isolated molecules, 298.15 K, from a machine-learned potential, ±1.9 kJ/mol)

NCC=COCCN

ion formed	atom	proton affinity (kJ/mol)
NCCOC=CC[NH3+]	N	996.5
NCC=COCC[NH3+]	N	942.6

O=CC=COCCCl

ion formed	atom	proton affinity (kJ/mol)
[OH+]=CC=COCCCl	O	882.9

O=CC=COCS

ion formed	atom	proton affinity (kJ/mol)
[OH+]=CC=COCS	O	876.5
O=CC=COC[SH2+]	S	745.5

O=CC=COC[SiH3]

ion formed	atom	proton affinity (kJ/mol)
[OH+]=CC=COC[SiH3]	O	878.0

OC=COCC(F)(F)F

ion formed	atom	proton affinity (kJ/mol)
OC=C[OH+]CC(F)(F)F	O	751.0
[OH2+]C=COCC(F)(F)F	O	742.9

OCC=COC[SiH3]

ion formed	atom	proton affinity (kJ/mol)
OCC=C[OH+]C[SiH3]	O	788.8

C#CC(C=C)OC=C

ion formed	atom	proton affinity (kJ/mol)
C#CC(C=C)[OH+]C=C	O	789.9

C=CC(C)OC=CC#N

ion formed	atom	proton affinity (kJ/mol)
C=CC(C)OC=CC#[NH+]	N	849.1
C=CC(C)[OH+]C=CC#N	O	762.4

C=CC(O)OC=CF

ion formed	atom	proton affinity (kJ/mol)
C=CC([OH2+])OC=CF	O	800.8

C=CC=COCC=C

ion formed	atom	proton affinity (kJ/mol)
C=CC=C[OH+]CC=C	O	796.1

C=CCOC=CBr

ion formed	atom	proton affinity (kJ/mol)
C=CC[OH+]C=CBr	O	791.4

C=CCOC=CC(=C)C

ion formed	atom	proton affinity (kJ/mol)
C=CC[OH+]C=CC(=C)C	O	801.3